Distorted molecules, calculated positions (Å), displacements from the relaxed shape (Å), forces (eV/Å, ±0.009) and work on the way back, half of force times distance (eV). Atoms in the order of the SMILES, hydrogens last

## COC(=O)[C@@H]1C[C@H]1/C=C/SC

{"atoms": ["C", "O", "C", "O", "C", "C", "C", "C", "C", "S", "C", "H", "H", "H", "H", "H", "H", "H", "H", "H", "H", "H", "H"],
 "positions": [[-3.25, -3.42, -0.002], [-2.423, -2.361, -0.495], [-1.327, -2.125, 0.244], [-1.047, -2.75, 1.24], [-0.531, -1.011, -0.308], [0.963, -1.056, -0.092], [0.15, -0.096, 0.7], [0.164, 1.36, 0.443], [1.148, 2.003, -0.193], [1.053, 3.695, -0.628], [2.753, 4.16, -0.512], [-2.687, -4.348, 0.047], [-4.068, -3.503, -0.709], [-3.623, -3.177, 0.99], [-0.899, -0.561, -1.216], [1.57, -0.681, -0.901], [1.341, -1.925, 0.425], [-0.039, -0.391, 1.724], [-0.693, 1.925, 0.793], [2.036, 1.477, -0.528], [3.071, 4.093, 0.637], [3.424, 3.516, -1.013], [2.882, 5.181, -0.751]],
 "displacements": [[0.0, 0.0, 0.0], [0.0, 0.0, 0.0], [0.0, 0.0, 0.0], [0.0, 0.0, 0.0], [0.0, 0.0, 0.0], [0.0, 0.0, 0.0], [0.0, 0.0, 0.0], [0.0, 0.0, 0.0], [0.0, 0.0, 0.0], [0.0, 0.0, 0.0], [-0.029, 0.006, -0.103], [0.0, 0.0, 0.0], [0.0, 0.0, 0.0], [0.0, 0.0, 0.0], [0.0, 0.0, 0.0], [0.0, 0.0, 0.0], [0.0, 0.0, 0.0], [0.0, 0.0, 0.0], [0.0, 0.0, 0.0], [0.0, 0.0, 0.0], [0.0, 0.0, 0.0], [0.0, 0.0, 0.0], [0.0, 0.0, 0.0]],
 "forces": [[-0.016, -0.033, 0.0], [0.02, 0.015, 0.008], [0.002, -0.019, 0.019], [-0.013, 0.026, -0.028], [-0.01, -0.012, -0.003], [0.024, -0.023, 0.006], [-0.01, -0.005, 0.002], [-0.004, 0.056, 0.018], [0.1, 0.066, -0.006], [-0.723, -0.115, -0.358], [0.659, -0.487, 4.231], [-0.009, 0.016, -0.001], [0.011, 0.003, 0.012], [0.008, -0.004, -0.008], [-0.004, 0.006, -0.002], [0.001, 0.004, -0.004], [-0.011, 0.011, -0.003], [-0.003, 0.001, -0.001], [0.01, -0.015, -0.005], [0.005, -0.009, -0.005], [-0.585, 0.135, -2.284], [0.54, -0.555, -0.937], [0.008, 0.934, -0.649]],
 "work": [[0.0], [0.0], [0.0], [0.0], [0.0], [0.0], [0.0], [0.0], [0.0], [0.0], [0.229], [0.0], [0.0], [0.0], [0.0], [0.0], [0.0], [0.0], [0.0], [0.0], [0.0], [0.0], [0.0]]}

Sum of the work: 0.229 eV. Energy above the relaxed shape: 0.253 eV

## O=S1(=O)CCC=C1S

{"atoms": ["O", "S", "O", "C", "C", "C", "C", "S", "H", "H", "H", "H", "H", "H"],
 "positions": [[-1.569, -1.079, 1.441], [-0.702, -0.976, 0.335], [-0.723, -2.078, -0.688], [1.022, -0.627, 0.746], [1.469, 0.404, -0.243], [0.221, 1.146, -0.735], [-0.967, 0.564, -0.487], [-2.576, 1.024, -0.985], [0.926, -0.162, 1.78], [1.519, -1.576, 0.81], [1.931, -0.112, -1.093], [2.174, 1.026, 0.19], [0.361, 2.102, -1.264], [-3.131, 0.414, 0.045]],
 "displacements": [[-0.001, 0.006, -0.025], [0.0, 0.031, 0.008], [-0.014, -0.01, -0.052], [0.043, 0.001, -0.047], [0.012, 0.017, 0.004], [-0.016, 0.01, -0.011], [-0.031, 0.018, 0.006], [-0.041, 0.008, 0.002], [-0.006, 0.029, -0.007], [-0.018, -0.016, -0.001], [-0.009, 0.004, -0.006], [-0.011, -0.041, 0.0], [0.032, 0.026, -0.015], [0.015, -0.013, -0.007]],
 "forces": [[-0.812, -0.065, 1.486], [0.835, -2.73, -3.964], [0.118, 2.54, 2.334], [-1.63, 0.709, 2.255], [-1.427, -1.309, -1.734], [0.252, 0.347, 0.103], [0.873, 0.439, -0.31], [0.518, 0.124, -0.252], [0.303, -0.643, -1.14], [0.38, -0.243, -0.167], [0.016, 0.259, 0.009], [1.277, 1.403, 0.684], [-0.297, -0.591, 0.273], [-0.405, -0.24, 0.423]],
 "work": [[0.018], [0.058], [0.074], [0.088], [0.023], [0.001], [0.011], [0.01], [0.006], [0.001], [0.0], [0.036], [0.014], [0.003]]}

Sum of the work: 0.344 eV. Energy above the relaxed shape: 0.355 eV

## O=c1cc(CF)[nH]c(=O)[nH]1

{"atoms": ["O", "C", "C", "C", "C", "F", "N", "C", "O", "N", "H", "H", "H", "H", "H"],
 "positions": [[-1.328, -2.011, 1.867], [-0.919, -1.152, 1.177], [0.313, -1.149, 0.437], [0.596, -0.109, -0.337], [1.909, 0.057, -1.087], [1.686, 0.709, -2.281], [-0.212, 1.037, -0.411], [-1.441, 1.039, 0.238], [-2.157, 2.039, 0.127], [-1.73, -0.016, 1.029], [0.9, -2.002, 0.505], [2.616, 0.617, -0.502], [2.356, -0.945, -1.229], [0.004, 1.758, -1.078], [-2.592, 0.055, 1.527]],
 "displacements": [[0.001, 0.033, -0.038], [0.028, -0.003, -0.009], [0.018, -0.005, 0.011], [-0.017, -0.032, -0.009], [-0.004, 0.007, -0.03], [-0.024, 0.016, -0.015], [0.002, 0.023, 0.003], [-0.005, -0.059, 0.014], [0.022, -0.003, 0.028], [-0.015, -0.023, 0.011], [-0.037, 0.003, 0.013], [0.003, -0.038, -0.022], [0.016, -0.014, 0.018], [0.011, 0.006, -0.012], [0.002, 0.019, 0.018]],
 "forces": [[-0.633, -2.81, 1.99], [-0.513, 1.886, -0.877], [-0.963, 0.765, -0.036], [0.896, 2.284, -1.067], [-0.481, -1.33, 0.355], [0.142, -0.166, 0.08], [0.273, -2.436, 0.749], [-0.444, 3.464, -0.858], [0.363, -1.394, 0.221], [1.079, 0.076, -0.742], [1.033, -1.219, 0.022], [0.145, 0.542, 0.224], [-0.291, 0.521, -0.391], [-0.264, 0.036, 0.062], [-0.341, -0.221, 0.268]],
 "work": [[0.084], [0.006], [0.011], [0.039], [0.009], [0.004], [0.027], [0.107], [-0.009], [0.013], [0.021], [0.013], [0.009], [0.002], [0.0]]}

Sum of the work: 0.335 eV. Energy above the relaxed shape: 0.337 eV